Computed conformers (isolated molecules, atoms numbered as in the SMILES, hydrogens last, ±0.4 kJ/mol):

**O=[N+]([O-])c1cnccc1S(=O)(=O)c1sc(C(F)(F)F)nc1CO**

| conformer | shape | relative energy (kJ/mol) |
| --- | --- | --- |
| 1 | O1-N2-C4-C5 132°; C8-C9-S10-O11 6°; C9-S10-C13-S14 -115°; S14-C15-C16-F17 122°; N20-C21-C22-O23 179°; hydrogen bond O23-H···O11 2.04 Å | 0.00 |
| 2 | O1-N2-C4-C5 -44°; C8-C9-S10-O11 9°; C9-S10-C13-S14 72°; S14-C15-C16-F17 121°; N20-C21-C22-O23 50° | 2.70 |
| 3 | O1-N2-C4-C5 32°; C8-C9-S10-O11 108°; C9-S10-C13-S14 -127°; S14-C15-C16-F17 -118°; N20-C21-C22-O23 86° | 3.37 |
| 4 | O1-N2-C4-C5 132°; C8-C9-S10-O11 10°; C9-S10-C13-S14 62°; S14-C15-C16-F17 -176°; N20-C21-C22-O23 114°; hydrogen bond O23-H···O12 2.09 Å | 3.77 |
| 5 | O1-N2-C4-C5 84°; C8-C9-S10-O11 -172°; C9-S10-C13-S14 106°; S14-C15-C16-F17 178°; N20-C21-C22-O23 -126°; hydrogen bond O23-H···O1 1.99 Å | 8.22 |

**CS[C@@H]1C[C@@H]2CCN[C@@H]2[C@@H]([C@H](/C=N/O)NC2CCCC2)N1**

| conformer | shape | relative energy (kJ/mol) |
| --- | --- | --- |
| 1 | C1-S2-C3-C4 -177°; C9-C10-C11-C12 -59°; C10-C11-C12-N13 -107°; C12-N13-O14-H38 180°; C10-C11-N15-C16 -155°; S2 on C3 axial; C6 on C5 axial; N8 on C9 equatorial; C11 on C10 equatorial; hydrogen bond N21-H···N15 2.20 Å | 0.00 |
| 2 | C1-S2-C3-C4 -175°; C9-C10-C11-C12 54°; C10-C11-C12-N13 116°; C12-N13-O14-H38 180°; C10-C11-N15-C16 -178°; S2 on C3 axial; C6 on C5 axial; N8 on C9 equatorial; C11 on C10 equatorial; hydrogen bond N15-H···N8 2.16 Å | 9.29 |
| 3 | C1-S2-C3-C4 -169°; C9-C10-C11-C12 179°; C10-C11-C12-N13 5°; C12-N13-O14-H38 -178°; C10-C11-N15-C16 54°; S2 on C3 axial; C6 on C5 axial; N8 on C9 equatorial; C11 on C10 equatorial; hydrogen bond N21-H···N13 2.23 Å | 11.25 |
| 4 | C1-S2-C3-C4 -69°; C9-C10-C11-C12 -61°; C10-C11-C12-N13 -103°; C12-N13-O14-H38 179°; C10-C11-N15-C16 -146°; S2 on C3 axial; C6 on C5 axial; N8 on C9 equatorial; C11 on C10 equatorial; hydrogen bond N21-H···N15 2.19 Å | 16.97 |
| 5 | C1-S2-C3-C4 75°; C9-C10-C11-C12 55°; C10-C11-C12-N13 23°; C12-N13-O14-H38 -178°; C10-C11-N15-C16 -79°; hydrogen bond N15-H···N8 2.16 Å; hydrogen bond N21-H···N13 2.28 Å | 19.26 |

**CS[C@@H]1C[C@@H]2CCN[C@H]2[C@@H]([C@H](/C=N\O)NC2CCCC2)N1**

| conformer | shape | relative energy (kJ/mol) |
| --- | --- | --- |
| 1 | C1-S2-C3-C4 -81°; C9-C10-C11-C12 -67°; C10-C11-C12-N13 128°; C12-N13-O14-H38 179°; C10-C11-N15-C16 -165°; S2 on C3 equatorial; C6 on C5 equatorial; N8 on C9 equatorial; C11 on C10 axial | 0.00 |
| 2 | C1-S2-C3-C4 -170°; C9-C10-C11-C12 -57°; C10-C11-C12-N13 138°; C12-N13-O14-H38 -179°; C10-C11-N15-C16 -167°; S2 on C3 equatorial; C6 on C5 equatorial; N8 on C9 equatorial; C11 on C10 axial | 2.16 |
| 3 | C1-S2-C3-C4 -51°; C9-C10-C11-C12 -79°; C10-C11-C12-N13 114°; C12-N13-O14-H38 177°; C10-C11-N15-C16 -141°; S2 on C3 equatorial; C6 on C5 equatorial; N8 on C9 equatorial; C11 on C10 axial; hydrogen bond N8-H···O14 2.17 Å; hydrogen bond N15-H···N21 2.08 Å | 7.80 |
| 4 | C1-S2-C3-C4 -168°; C9-C10-C11-C12 58°; C10-C11-C12-N13 102°; C12-N13-O14-H38 175°; C10-C11-N15-C16 -141°; S2 on C3 equatorial; C6 on C5 equatorial; N8 on C9 equatorial; C11 on C10 axial; hydrogen bond N8-H···N15 2.28 Å | 15.10 |
| 5 | C1-S2-C3-C4 -169°; C9-C10-C11-C12 54°; C10-C11-C12-N13 104°; C12-N13-O14-H38 175°; C10-C11-N15-C16 -154°; S2 on C3 equatorial; C6 on C5 equatorial; N8 on C9 equatorial; C11 on C10 axial; hydrogen bond N8-H···N15 2.25 Å | 18.56 |

**CS[C@@H]1C[C@@H]2CCN[C@H]2[C@H]([C@@H](/C=N/O)NC2CCCC2)N1**

| conformer | shape | relative energy (kJ/mol) |
| --- | --- | --- |
| 1 | C1-S2-C3-C4 -171°; C9-C10-C11-C12 -54°; C10-C11-C12-N13 -105°; C12-N13-O14-H38 179°; C10-C11-N15-C16 172°; S2 on C3 equatorial; C6 on C5 equatorial; N8 on C9 equatorial; C11 on C10 equatorial; hydrogen bond N15-H···N8 2.26 Å | 0.00 |
| 2 | C1-S2-C3-C4 62°; C9-C10-C11-C12 61°; C10-C11-C12-N13 109°; C12-N13-O14-H38 -178°; C10-C11-N15-C16 152°; S2 on C3 equatorial; C6 on C5 equatorial; N8 on C9 equatorial; C11 on C10 equatorial | 1.85 |
| 3 | C1-S2-C3-C4 -171°; C9-C10-C11-C12 -58°; C10-C11-C12-N13 -99°; C12-N13-O14-H38 179°; C10-C11-N15-C16 147°; S2 on C3 equatorial; C6 on C5 equatorial; N8 on C9 equatorial; C11 on C10 equatorial | 2.90 |
| 4 | C1-S2-C3-C4 -171°; C9-C10-C11-C12 -59°; C10-C11-C12-N13 -18°; C12-N13-O14-H38 179°; C10-C11-N15-C16 160°; S2 on C3 equatorial; C6 on C5 equatorial; N8 on C9 equatorial; C11 on C10 equatorial; hydrogen bond N15-H···N8 2.30 Å; hydrogen bond N21-H···N13 2.24 Å | 6.95 |
| 5 | C1-S2-C3-C4 -171°; C9-C10-C11-C12 -63°; C10-C11-C12-N13 104°; C12-N13-O14-H38 -179°; C10-C11-N15-C16 153°; S2 on C3 equatorial; C6 on C5 equatorial; N8 on C9 equatorial; C11 on C10 equatorial | 13.71 |

**CS[C@@H]1C[C@H]2CCN[C@@H]2[C@@H]([C@@H](/C=N\O)NC2CCCC2)N1**

| conformer | shape | relative energy (kJ/mol) |
| --- | --- | --- |
| 1 | C1-S2-C3-C4 -76°; C9-C10-C11-C12 -77°; C10-C11-C12-N13 -81°; C12-N13-O14-H38 -180°; C10-C11-N15-C16 150°; S2 on C3 axial; C6 on C5 equatorial; N8 on C9 equatorial; C11 on C10 equatorial | 0.00 |
| 2 | C1-S2-C3-C4 46°; C9-C10-C11-C12 52°; C10-C11-C12-N13 -110°; C12-N13-O14-H38 -177°; C10-C11-N15-C16 147°; S2 on C3 axial; C6 on C5 equatorial; N8 on C9 equatorial; C11 on C10 equatorial | 11.47 |
| 3 | C1-S2-C3-C4 -171°; C9-C10-C11-C12 177°; C10-C11-C12-N13 -125°; C12-N13-O14-H38 -179°; C10-C11-N15-C16 165°; hydrogen bond N15-H···N8 2.24 Å | 11.50 |
| 4 | C1-S2-C3-C4 61°; C9-C10-C11-C12 179°; C10-C11-C12-N13 -94°; C12-N13-O14-H38 178°; C10-C11-N15-C16 148°; hydrogen bond N15-H···N8 2.17 Å | 11.69 |
| 5 | C1-S2-C3-C4 -170°; C9-C10-C11-C12 174°; C10-C11-C12-N13 -163°; C12-N13-O14-H38 177°; C10-C11-N15-C16 -64° | 17.05 |

**NC(=O)[C@@H]1CC[C@@H](CCC[C@H]2C[C@@H](S)C2)C1**

| conformer | shape | relative energy (kJ/mol) |
| --- | --- | --- |
| 1 | H17-N1-C2-O3 -8°; N1-C2-C4-C5 -87°; C6-C7-C8-C9 -180°; C7-C8-C9-C10 175°; C8-C9-C10-C11 177° | 0.00 |
| 2 | H17-N1-C2-O3 -177°; N1-C2-C4-C5 -95°; C6-C7-C8-C9 -179°; C7-C8-C9-C10 179°; C8-C9-C10-C11 -177° | 0.03 |
| 3 | H17-N1-C2-O3 4°; N1-C2-C4-C5 -104°; C6-C7-C8-C9 -58°; C7-C8-C9-C10 -60°; C8-C9-C10-C11 -175° | 1.64 |
| 4 | H17-N1-C2-O3 -5°; N1-C2-C4-C5 -92°; C6-C7-C8-C9 -64°; C7-C8-C9-C10 -178°; C8-C9-C10-C11 180° | 2.71 |
| 5 | H17-N1-C2-O3 -175°; N1-C2-C4-C5 -88°; C6-C7-C8-C9 -178°; C7-C8-C9-C10 -178°; C8-C9-C10-C11 -62° | 4.49 |